**Calculated proton affinities (gas phase, 298.15 K, machine-learned potential, ±0.5 kcal/mol)**

CC(C)c1coc(Oc2ccccc2)n1

ion formed: atom, proton affinity (kcal/mol)
CC(C)c1coc(Oc2ccccc2)[nH+]1: N, 224.2
CC(C)c1coc([OH+]c2ccccc2)n1: O, 176.3

NC(=O)c1ccc(C(N)=O)cc1

NC(=O)c1ccc(C(N)=[OH+])cc1: O, 210.0

CC(C)(C)c1cscc1CN

CC(C)(C)c1cscc1C[NH3+]: N, 223.4

NCC=C(O)CN

NCC(O)=CC[NH3+]: N, 230.4
NCC=C(O)C[NH3+]: N, 227.3

CC(=O)COCC=O

CC(=[OH+])COCC=O: O, 210.5
CC(=O)C[OH+]CC=O: O, 197.5

CC(=O)NC(C(=O)O)C1CCC1

CC(=[OH+])NC(C(=O)O)C1CCC1: O, 216.6

O=C(CS)NC[N+](=O)[O-]

O=[N+]([O-])CNC(=[OH+])CS: O, 199.3